Computed forces (±9 kJ/mol/nm), one bond to hydrogen stretched or pressed. Atoms in the order of the SMILES, hydrogens last

molecule                  bond     relaxed length (nm)  length (nm)  force on H, away from its neighbour (kJ/mol/nm)  energy above the relaxed shape (kJ/mol)
O=C(O)C/C=C\C=N\c1ccncc1  C10–H21  0.1081               0.1405       -4640                                            101.0